**Geometry and vibrations (computed, isolated molecules, Å, at the energy minimum)**

C=C[C@H]([SiH3])S/C=C\[N+](=O)[O-], C5H9NO2SSi

Harmonic vibrations (cm^-1): 40, 52, 76, 93, 106, 125, 176, 213, 252, 294, 357, 385, 414, 562, 614, 622, 636, 674, 736, 768, 803, 827, 844, 932, 934, 939, 955, 960, 966, 992, 1020, 1131, 1139, 1200, 1245, 1322, 1344, 1385, 1455, 1551, 1636, 1674, 2262, 2272, 2274, 3046, 3143, 3154, 3174, 3240, 3264
Zero-point energy: 3.613 eV
Entropy at 298.15 K (vibrations below 60 cm^-1 counted as 60): 461.8 J/(mol K)
Rotational constants (GHz): 2.047, 0.468, 0.392

19
C=C[C@H]([SiH3])S/C=C\[N+](=O)[O-] C5H9NO2SSi
H 2.6950 1.6186 -1.6773
H 1.6691 -2.3540 2.2793
H -1.6626 1.7977 -3.0344
C -0.4955 0.4078 -0.9949
H 1.8471 0.1478 -2.4098
H 1.2601 -1.0346 0.2734
H -0.3732 -0.4472 -1.6646
C 0.7476 -1.8246 2.1138
H -2.0749 2.6487 -0.8111
O 0.1399 -2.6625 4.1359
S -0.9550 -0.2117 0.6579
N -0.1932 -1.9648 3.1851
O -1.2694 -1.3781 3.0841
C 0.7511 1.2278 -0.9662
Si -1.9517 1.4337 -1.6366
H -3.1910 0.6400 -1.5565
C 1.8235 0.9824 -1.7210
C 0.4800 -1.0948 1.0225
H 0.7531 2.0679 -0.2796

C=C[C@H]([SiH3])S/C=C\c1ccc(N)cc1, C11H15NSSi

Harmonic vibrations (cm^-1): 17, 26, 52, 63, 77, 118, 123, 149, 199, 230, 247, 281, 286, 288, 382, 406, 416, 449, 462, 532, 562, 618, 620, 630, 636, 668, 698, 717, 753, 774, 824, 828, 843, 847, 872, 928, 933, 946, 954, 956, 961, 966, 969, 1018, 1031, 1095, 1128, 1136, 1149, 1197, 1206, 1242, 1245, 1311, 1320, 1340, 1362, 1390, 1454, 1465, 1555, 1620, 1646, 1656, 1673, 1674, 2257, 2265, 2268, 3043, 3142, 3147, 3153, 3168, 3172, 3173, 3185, 3204, 3238, 3567, 3669
Zero-point energy: 6.191 eV
Entropy at 298.15 K (vibrations below 60 cm^-1 counted as 60): 532.0 J/(mol K)
Rotational constants (GHz): 1.325, 0.211, 0.187

29
C=C[C@H]([SiH3])S/C=C\c1ccc(N)cc1 C11H15NSSi
H -2.2392 -0.5821 -0.7691
H -0.5189 1.0339 -5.5080
C -1.2000 -0.3545 1.0389
C -1.2822 -0.3855 -0.3021
Si 0.2621 0.6306 -4.3242
C -3.0924 -0.9813 -3.5197
H -3.6372 -1.8627 -3.8246
N 3.1984 0.5860 4.5104
H 3.0098 1.2408 5.2507
C -1.7702 -1.0125 -3.3458
H -2.1374 -0.4969 1.5649
H 1.4993 -0.7135 0.4962
H 1.0870 -0.5476 -4.6517
H -1.5938 1.0356 -2.7699
H 0.6216 0.9125 5.0712
C -0.9500 0.1707 -2.9501
H -1.2255 -1.9393 -3.4915
H -1.2560 0.4640 3.5557
H 4.0723 0.7909 4.0555
S 0.0197 -0.1426 -1.4459
H 1.1272 1.7410 -3.8861
C -0.0369 -0.1260 1.8913
H 3.3626 -0.2533 1.9982
C -0.2430 0.3128 3.2053
C 2.1300 0.3853 3.6349
C 1.2864 -0.3287 1.4828
C 2.3497 -0.0779 2.3372
H -3.6567 -0.0704 -3.3669
C 0.8133 0.5706 4.0623